Distorted molecules, calculated positions (Å) and forces (eV/Å, ±0.009). Atoms in the order of the SMILES, hydrogens last

**CC(=O)NCCc1ccc([N+](=O)[O-])cc1**

Energy above the relaxed shape: 11.707 eV

atom	x (Å)	y (Å)	z (Å)	Fx (eV/Å)	Fy (eV/Å)	Fz (eV/Å)
C1	-1.836	2.664	1.726	4.565	-5.911	0.713
C2	-2.346	1.159	1.611	0.745	4.009	-3.843
O3	-3.305	0.819	0.931	-0.809	0.044	1.219
N4	-1.330	0.385	1.826	4.180	-2.943	1.024
C5	-1.354	-0.996	1.460	-5.342	-2.197	5.074
C6	-1.523	-1.438	0.064	8.877	-1.140	2.135
C7	-0.019	-1.004	-0.600	-6.770	-12.430	7.505
C8	1.005	-1.796	-0.623	3.495	-7.512	4.984
C9	2.280	-1.445	-1.057	0.546	-8.620	3.517
C10	2.251	-0.312	-1.558	0.119	13.653	-6.387
N11	3.515	0.244	-2.320	4.219	-9.619	5.194
O12	3.625	1.177	-2.935	-1.133	6.416	-3.692
O13	4.596	-0.556	-2.146	-3.352	1.767	-0.189
C14	1.129	0.819	-1.742	-2.412	-19.822	12.334
C15	-0.080	-0.009	-1.210	-0.330	22.594	-11.662
H16	-2.003	3.233	0.948	-0.798	2.191	-4.489
H17	-2.389	3.017	2.417	-3.342	2.999	5.357
H18	-0.708	2.681	1.998	-2.099	0.129	-0.314
H19	-0.397	0.703	2.114	-1.279	0.330	-0.130
H20	-0.993	-1.681	2.318	1.156	1.028	-1.985
H21	-2.448	-1.298	1.890	1.419	0.708	-1.022
H22	-2.201	-0.927	-0.383	-4.412	2.874	-2.979
H23	-1.617	-2.472	0.164	-0.354	-1.677	-0.702
H24	0.895	-2.876	0.153	0.448	3.129	-2.694
H25	3.161	-2.175	-0.924	-1.484	1.678	-0.606
H26	1.351	1.426	-2.312	2.895	11.147	-9.765
H27	-0.976	0.786	-1.490	1.255	-2.825	1.403

**N#CC[C@](N)(O)CCO**

Energy above the relaxed shape: 0.595 eV

atom	x (Å)	y (Å)	z (Å)	Fx (eV/Å)	Fy (eV/Å)	Fz (eV/Å)
N1	-0.543	3.151	0.297	-0.013	0.012	0.008
C2	0.162	2.259	0.087	0.022	-0.029	-0.011
C3	1.008	1.108	-0.219	0.011	0.044	0.013
C4	0.622	-0.157	0.567	-0.080	-0.042	-0.438
N5	0.930	0.067	1.952	-0.080	-0.002	-0.022
O6	1.420	-1.223	0.069	0.032	0.006	0.027
C7	-0.866	-0.489	0.452	-1.318	-0.308	-0.368
C8	-1.541	-0.534	-0.957	9.315	3.325	-0.139
O9	-0.639	-1.400	-1.748	-1.296	0.249	0.339
H10	2.046	1.349	0.011	-0.009	0.002	-0.007
H11	0.949	0.904	-1.287	-0.012	-0.018	-0.005
H12	0.642	-0.736	2.495	-0.009	-0.017	0.009
H13	1.934	0.146	2.061	-0.017	0.001	-0.030
H14	1.013	-1.533	-0.749	-0.035	0.024	0.006
H15	-1.431	0.239	1.033	0.043	0.001	0.148
H16	-1.012	-1.472	0.904	0.061	0.018	0.148
H17	-1.378	0.509	-1.389	-0.885	-1.176	0.407
H18	-2.459	-0.813	-0.938	-5.819	-1.986	0.043
H19	-0.985	-1.415	-2.641	0.086	-0.105	-0.127

**CC(=O)Cc1nccc(CO)n1**

Energy above the relaxed shape: 0.398 eV

atom	x (Å)	y (Å)	z (Å)	Fx (eV/Å)	Fy (eV/Å)	Fz (eV/Å)
C1	2.430	2.499	-1.629	-4.301	0.543	-0.581
C2	1.154	1.721	-1.156	1.133	0.638	-0.116
O3	0.124	2.256	-0.832	0.040	0.176	-0.132
C4	1.344	0.232	-1.091	-1.801	-0.915	-0.279
C5	0.069	-0.474	-0.589	1.983	1.158	-0.845
N6	-0.774	-0.898	-1.523	-0.697	-0.157	0.398
C7	-1.921	-1.404	-1.040	-0.376	-0.311	-0.437
C8	-2.174	-1.518	0.319	-0.710	-0.529	-0.141
C9	-1.185	-1.080	1.182	0.579	0.871	0.285
C10	-1.339	-1.129	2.683	0.263	-1.591	-0.627
O11	-0.215	-0.681	3.336	1.025	0.536	0.132
N12	-0.032	-0.514	0.733	-1.704	-0.990	0.319
H13	2.693	2.136	-2.581	0.424	-0.321	-1.231
H14	2.165	3.553	-1.653	0.153	-0.001	-0.127
H15	3.177	2.331	-0.976	2.599	-0.584	2.213
H16	2.144	0.003	-0.429	0.797	-0.130	0.492
H17	1.570	-0.144	-2.085	0.166	0.020	-0.103
H18	-2.683	-1.752	-1.765	0.687	0.294	0.391
H19	-3.119	-1.986	0.664	0.848	0.504	-0.126
H20	-1.509	-2.199	2.930	-0.075	0.418	0.041
H21	-2.202	-0.583	2.992	-0.771	0.488	0.120
H22	0.394	-0.361	2.643	-0.263	-0.114	0.355

**C=CO[C@H](/C=C\C1CCC1)NC(C)=O**

Energy above the relaxed shape: 1.840 eV

atom	x (Å)	y (Å)	z (Å)	Fx (eV/Å)	Fy (eV/Å)	Fz (eV/Å)
C1	-3.772	0.956	0.023	3.729	-1.249	-1.880
C2	-3.357	1.315	1.227	0.185	-0.680	-0.310
O3	-2.131	1.072	1.801	-0.928	1.338	1.276
C4	-1.075	0.529	1.056	-1.899	-0.725	-0.346
C5	-0.055	0.105	1.986	1.708	-0.392	3.445
C6	0.971	-0.735	1.785	-0.499	-0.425	-1.764
C7	1.179	-1.394	0.415	-1.190	2.483	0.621
C8	1.710	-2.762	0.400	1.167	-1.754	-3.451
C9	2.622	-2.316	-0.848	-1.289	-0.329	1.211
C10	2.390	-0.896	-0.416	1.212	1.438	1.676
N11	-0.621	1.406	0.084	2.282	3.949	0.197
C12	-0.494	1.268	-1.223	-2.958	-4.994	-3.044
C13	0.096	2.296	-2.127	4.402	0.990	3.532
O14	-1.009	0.211	-1.776	1.709	2.895	1.313
H15	-3.112	0.526	-0.812	-0.772	0.487	1.612
H16	-4.698	1.198	-0.316	-2.624	0.676	-0.425
H17	-4.114	1.764	1.852	0.627	0.143	0.720
H18	-1.500	-0.281	0.559	-0.367	-1.699	-1.212
H19	-0.177	0.450	3.034	-0.037	0.131	-0.841
H20	1.700	-0.993	2.570	-0.554	0.247	-0.323
H21	0.294	-1.281	-0.242	0.246	-0.146	0.540
H22	2.386	-2.959	1.157	1.127	-0.352	1.938
H23	1.147	-3.668	0.166	-0.487	0.415	0.441
H24	3.572	-2.743	-0.970	1.443	-0.278	0.132
H25	2.107	-2.442	-1.747	-1.024	-0.587	-1.454
H26	3.203	-0.545	0.291	-0.789	-0.271	-0.731
H27	2.213	-0.100	-1.148	0.041	-0.312	0.042
H28	-0.126	2.229	0.442	-0.382	-0.494	0.033
H29	-0.631	2.652	-2.745	-1.777	0.774	-1.903
H30	0.992	1.827	-2.666	-1.496	0.802	0.623
H31	0.504	3.231	-1.465	-0.805	-2.080	-1.665

**CCc1cccc(S(=O)(=O)OC)c1**

Energy above the relaxed shape: 3.649 eV

atom	x (Å)	y (Å)	z (Å)	Fx (eV/Å)	Fy (eV/Å)	Fz (eV/Å)
C1	-2.495	0.678	2.549	-2.275	-4.242	-0.683
C2	-1.434	-0.490	2.311	-2.938	2.595	1.741
C3	-1.185	-0.596	0.946	6.256	5.923	-2.981
C4	-1.653	-1.318	-0.034	3.271	2.389	-4.749
C5	-1.277	-1.292	-1.429	2.676	2.581	1.628
C6	-0.221	-0.427	-1.831	-3.971	-2.475	3.030
C7	0.287	0.419	-0.909	1.643	2.920	3.212
S8	1.599	1.619	-1.308	1.402	-8.460	-8.197
O9	1.739	1.459	-2.767	-0.925	0.720	1.871
O10	1.476	2.831	-0.765	-0.962	6.417	3.794
O11	2.960	1.006	-0.818	0.788	-1.713	1.342
C12	3.444	-0.293	-1.408	-0.269	0.195	-0.513
C13	-0.111	0.495	0.407	-1.281	-2.329	2.540
H14	-2.116	1.575	2.241	0.737	2.413	-0.649
H15	-2.867	0.635	3.553	0.377	0.438	0.803
H16	-3.449	0.379	1.979	1.473	0.780	0.297
H17	-0.634	-0.183	2.909	1.592	-0.186	0.677
H18	-1.911	-1.332	2.651	-0.761	-2.223	1.253
H19	-2.297	-1.984	0.085	-5.732	-5.733	1.795
H20	-1.715	-1.958	-2.107	-0.596	-0.774	-0.759
H21	0.115	-0.383	-2.749	1.553	0.067	-4.632
H22	2.687	-1.145	-1.306	1.075	1.358	0.309
H23	4.479	-0.536	-1.026	-1.567	0.482	0.277
H24	3.584	-0.093	-2.474	-0.263	-0.050	0.144
H25	0.464	1.147	1.182	-1.301	-1.091	-1.548

**C=C(F)CO/C=C/N(C)C**

Energy above the relaxed shape: 0.440 eV

atom	x (Å)	y (Å)	z (Å)	Fx (eV/Å)	Fy (eV/Å)	Fz (eV/Å)
C1	1.925	-3.438	-1.526	0.635	-2.240	1.608
C2	1.532	-2.360	-2.077	-1.577	3.893	-1.683
F3	1.719	-2.069	-3.411	0.060	-0.446	0.830
C4	0.784	-1.186	-1.456	-0.483	-2.173	0.880
O5	0.588	-1.479	-0.072	-0.079	0.493	-0.047
C6	-0.055	-0.475	0.659	1.506	-2.839	-0.655
C7	-0.581	0.578	0.124	-1.405	3.895	-0.824
N8	-1.342	1.548	0.859	0.238	0.227	-0.035
C9	-1.423	1.319	2.299	0.173	0.343	-0.379
C10	-0.980	2.944	0.581	2.245	-1.578	-1.506
H11	2.432	-4.189	-2.075	0.356	-0.511	-0.380
H12	1.712	-3.594	-0.477	0.062	0.080	-0.153
H13	-0.178	-1.048	-1.942	-0.147	-0.098	-0.232
H14	1.335	-0.302	-1.555	1.006	1.360	-0.282
H15	-0.095	-0.747	1.680	-0.101	-0.131	0.702
H16	-0.451	0.886	-0.930	-0.177	-0.498	0.763
H17	-2.050	2.124	2.748	0.505	-0.760	-0.257
H18	-1.868	0.340	2.440	-0.202	0.002	0.316
H19	-0.409	1.308	2.758	-0.448	0.147	-0.008
H20	-0.947	3.114	-0.512	-0.037	-0.184	0.488
H21	-1.671	3.596	0.978	-1.663	1.248	0.989
H22	0.027	3.218	0.978	-0.467	-0.231	-0.134